Effects of one substituent (computed, gas phase, 298.15 K, machine-learned potential, ±2 kJ/mol):

Bond dissociation enthalpy

substituent,molecule,product,bond dissociation enthalpy (kJ/mol)
acetamido,CC(=O)NCNC(=O)CON=O,[CH2]NC(C)=O + [NH]C(=O)CON=O,404.1
carbamoyl,NC(=O)CNC(=O)CON=O,[CH2]C(N)=O + [NH]C(=O)CON=O,406.2
chloro,O=NOCC(=O)NCCl,[NH]C(=O)CON=O + [CH2]Cl,407.7
H,CNC(=O)CON=O,[CH3] + [NH]C(=O)CON=O,410.7
methyl,CCNC(=O)CON=O,[CH2]C + [NH]C(=O)CON=O,415.0
methoxy,COCNC(=O)CON=O,[CH2]OC + [NH]C(=O)CON=O,415.3
benzyl,O=NOCC(=O)NCCc1ccccc1,[NH]C(=O)CON=O + [CH2]Cc1ccccc1,425.7
fluoro,O=NOCC(=O)NCF,[NH]C(=O)CON=O + [CH2]F,433.5

Deprotonation enthalpy

substituent,molecule,product,deprotonation enthalpy (kJ/mol)
nitro,NCc1ccc2c([N+](=O)[O-])c[nH]c2c1,NCc1ccc2c([N+](=O)[O-])c[n-]c2c1,1366.4
formyl,NCc1ccc2c(C=O)c[nH]c2c1,NCc1ccc2c(C=O)c[n-]c2c1,1392.7
carboxy,NCc1ccc2c(C(=O)O)c[nH]c2c1,NCc1ccc2c(C(=O)O)c[n-]c2c1,1400.0
acetyl,CC(=O)c1c[nH]c2cc(CN)ccc12,CC(=O)c1c[n-]c2cc(CN)ccc12,1400.6
carbamoyl,NCc1ccc2c(C(N)=O)c[nH]c2c1,NCc1ccc2c(C(N)=O)c[n-]c2c1,1406.6
acetamido,CC(=O)Nc1c[nH]c2cc(CN)ccc12,CC(=O)Nc1c[n-]c2cc(CN)ccc12,1418.1
bromo,NCc1ccc2c(Br)c[nH]c2c1,NCc1ccc2c(Br)c[n-]c2c1,1419.6
chloro,NCc1ccc2c(Cl)c[nH]c2c1,NCc1ccc2c(Cl)c[n-]c2c1,1423.2
phenyl,NCc1ccc2c(-c3ccccc3)c[nH]c2c1,NCc1ccc2c(-c3ccccc3)c[n-]c2c1,1425.7
methylthio,CSc1c[nH]c2cc(CN)ccc12,CSc1c[n-]c2cc(CN)ccc12,1425.9
vinyl,C=Cc1c[nH]c2cc(CN)ccc12,C=Cc1c[n-]c2cc(CN)ccc12,1428.6
benzyl,NCc1ccc2c(Cc3ccccc3)c[nH]c2c1,NCc1ccc2c(Cc3ccccc3)c[n-]c2c1,1442.7
tert-butyl,CC(C)(C)c1c[nH]c2cc(CN)ccc12,CC(C)(C)c1c[n-]c2cc(CN)ccc12,1450.8
hydroxy,NCc1ccc2c(O)c[nH]c2c1,NCc1ccc2c(O)c[n-]c2c1,1451.3
H,NCc1ccc2cc[nH]c2c1,NCc1ccc2cc[n-]c2c1,1453.3
isopropyl,CC(C)c1c[nH]c2cc(CN)ccc12,CC(C)c1c[n-]c2cc(CN)ccc12,1454.3
ethyl,CCc1c[nH]c2cc(CN)ccc12,CCc1c[n-]c2cc(CN)ccc12,1454.5
dimethylamino,CN(C)c1c[nH]c2cc(CN)ccc12,CN(C)c1c[n-]c2cc(CN)ccc12,1454.5
methoxy,COc1c[nH]c2cc(CN)ccc12,COc1c[n-]c2cc(CN)ccc12,1455.2
methyl,Cc1c[nH]c2cc(CN)ccc12,Cc1c[n-]c2cc(CN)ccc12,1457.8

Proton affinity

substituent,molecule,product,proton affinity (kJ/mol)
nitro,C=CCNC(=O)C(N)[N+](=O)[O-],C=CCNC(=[OH+])C(N)[N+](=O)[O-],877.3
cyano,C=CCNC(=O)C(N)C#N,C=CCNC(=[OH+])C(N)C#N,882.1
bromo,C=CCNC(=O)C(N)Br,C=CCNC(=[OH+])C(N)Br,893.4
chloro,C=CCNC(=O)C(N)Cl,C=CCNC(=[OH+])C(N)Cl,893.9
fluoro,C=CCNC(=O)C(N)F,C=CCNC(=[OH+])C(N)F,899.5
hydroxy,C=CCNC(=O)C(N)O,C=CCNC(=[OH+])C(N)O,906.6
mercapto,C=CCNC(=O)C(N)S,C=CCNC(=[OH+])C(N)S,915.3
carbamoyl,C=CCNC(=O)C(N)C(N)=O,C=CCNC(=[OH+])C(N)C(N)=O,918.0
methylthio,C=CCNC(=O)C(N)SC,C=CCNC(=[OH+])C(N)SC,925.5
ethynyl,C#CC(N)C(=O)NCC=C,C#CC(N)C(=[OH+])NCC=C,926.3
H,C=CCNC(=O)CN,C=CCNC(=[OH+])CN,927.2
methyl,C=CCNC(=O)C(C)N,C=CCNC(=[OH+])C(C)N,931.7
methoxy,C=CCNC(=O)C(N)OC,C=CCNC(=[OH+])C(N)OC,931.8
vinyl,C=CCNC(=O)C(N)C=C,C=CCNC(=[OH+])C(N)C=C,933.6
methoxycarbonyl,C=CCNC(=O)C(N)C(=O)OC,C=CCNC(=[OH+])C(N)C(=O)OC,934.3
isopropyl,C=CCNC(=O)C(N)C(C)C,C=CCNC(=[OH+])C(N)C(C)C,935.7
tert-butyl,C=CCNC(=O)C(N)C(C)(C)C,C=CCNC(=[OH+])C(N)C(C)(C)C,941.7
phenyl,C=CCNC(=O)C(N)c1ccccc1,C=CCNC(=[OH+])C(N)c1ccccc1,942.7
benzyl,C=CCNC(=O)C(N)Cc1ccccc1,C=CCNC(=[OH+])C(N)Cc1ccccc1,946.2
aminomethyl,C=CCNC(=O)C(N)CN,C=CCNC(=[OH+])C(N)CN,965.8